A relaxed molecule, calculated positions (Å). Atoms in the order of the SMILES, hydrogens last

NC(=O)COCS

N1: at (0.583, 0.977, 1.983)
C2: at (1.213, 1.154, 0.803)
O3: at (2.244, 1.782, 0.661)
C4: at (0.561, 0.489, -0.391)
O5: at (-0.682, -0.083, -0.032)
C6: at (-1.303, -0.764, -1.088)
S7: at (-0.495, -2.313, -1.581)
H8: at (-0.290, 0.487, 2.018)
H9: at (0.965, 1.417, 2.800)
H10: at (0.430, 1.248, -1.167)
H11: at (1.248, -0.274, -0.764)
H12: at (-2.319, -0.972, -0.771)
H13: at (-1.324, -0.152, -1.993)
H14: at (-0.832, -2.994, -0.481)

Bonds of each atom but hydrogen, with their lengths:
N1: C2 1.349, H8 1.002, H9 1.004
C2: N1 1.349, O3 1.216, C4 1.514
O3: C2 1.216
C4: C2 1.514, O5 1.415, H10 1.093, H11 1.092
O5: C4 1.415, C6 1.402
C6: O5 1.402, S7 1.815, H12 1.084, H13 1.093
S7: C6 1.815, H14 1.337

Angles: N1–C2–O3 124°, N1–C2–C4 116°, O3–C2–C4 120°, C2–C4–O5 111°, C4–O5–C6 113°, O5–C6–S7 115°